Heats of reaction, calculated (gas phase, 298.15 K, ±0.5 kcal/mol)

reaction: ΔH (kcal/mol)
- [SiH3]C1CCCO1 + ClCl (chlorine) → [SiH3]C1OCCC1Cl + Cl (hydrogen chloride): -30.3
- [SiH3]C1CCCO1 + ClCl (chlorine) → [SiH3]C1(Cl)CCCO1 + Cl (hydrogen chloride): -36.3
- c1ccc(C2CCCO2)cc1 + ClCl (chlorine) → Clc1cccc(C2CCCO2)c1 + Cl (hydrogen chloride): -29.8
- c1ccc(C2CCCO2)cc1 + ClCl (chlorine) → ClC1CCC(c2ccccc2)O1 + Cl (hydrogen chloride): -35.6
- c1ccc(CC2CCCO2)cc1 + O[N+](=O)[O-] (nitric acid) → O=[N+]([O-])c1cccc(CC2CCCO2)c1 + O (water): -31.3
- c1ccc(CC2CCCO2)cc1 + ClCl (chlorine) → Clc1cccc(CC2CCCO2)c1 + Cl (hydrogen chloride): -29.9
- c1ccc(OC2CCCO2)cc1 + O[N+](=O)[O-] (nitric acid) → O=[N+]([O-])c1cccc(OC2CCCO2)c1 + O (water): -31.0
- c1ccc(OC2CCCO2)cc1 + O[N+](=O)[O-] (nitric acid) → O=[N+]([O-])c1ccc(OC2CCCO2)cc1 + O (water): -32.0
- c1csc(C2CCCO2)c1 + O[N+](=O)[O-] (nitric acid) → O=[N+]([O-])c1csc(C2CCCO2)c1 + O (water): -30.2
- c1csc(C2CCCO2)c1 + ClCl (chlorine) → Clc1ccsc1C1CCCO1 + Cl (hydrogen chloride): -29.3
- BrC1CCN1 + Cl (hydrogen chloride) → ClC1CCN1 + Br (hydrogen bromide): 2.0
- BrC1CCN1 + N (ammonia) → NC1CCN1 + Br (hydrogen bromide): 2.5
- C#CC1CCN1 + [H][H] (hydrogen) → C=CC1CCN1: -41.9
- C#CC1CCN1 + ClCl (chlorine) → C#CC1NCC1Cl + Cl (hydrogen chloride): -29.7
- C1CC(C2CC2)N1 + [H][H] (hydrogen) → CCCC1CCN1: -35.6
- C1CC(C2CC2)N1 + [H][H] (hydrogen) → CC(C)C1CCN1: -38.1
- C1CNC1 + ClCl (chlorine) → ClC1CNC1 + Cl (hydrogen chloride): -30.8
- C1CNC1 + ClCl (chlorine) → ClC1CCN1 + Cl (hydrogen chloride): -35.6
- C=C(C)C1CCN1 + ClCl (chlorine) → C=C(CCl)C1CCN1 + Cl (hydrogen chloride): -27.5
- C=C(C)C1CCN1 + C=CC=C (1,3-butadiene) → CC1(C2CCN2)CC=CCC1: -38.9
- C=CC1CCN1 + Cl (hydrogen chloride) → ClCCC1CCN1: -15.1
- C=CC1CCN1 + ClCl (chlorine) → C=CC1(Cl)CCN1 + Cl (hydrogen chloride): -35.7
- CC(=O)CC1CCN1 + C#N (hydrogen cyanide) → CC(O)(C#N)CC1CCN1: -13.3
- CC(=O)CC1CCN1 + O (water) → CC(O)(O)CC1CCN1: -7.6